Conformers, calculated (isolated molecules, atoms numbered as in the SMILES, hydrogens last, ±0.004 eV)

COC(=O)c1ccc2nc(Cl)[nH]c2c1

conformer: shape | ΔE (eV)
- 1: C1-O2-C3-O4 0°; O2-C3-C5-C6 0° | 0.000
- 2: C1-O2-C3-O4 0°; O2-C3-C5-C6 180° | 0.011

COC(=O)c1ccc2nc(SC)[nH]c2c1

- 1: C1-O2-C3-O4 0°; O2-C3-C5-C6 0°; N9-C10-S11-C12 0° | 0.000
- 2: C1-O2-C3-O4 0°; O2-C3-C5-C6 180°; N9-C10-S11-C12 -1° | 0.010

COC(=O)c1nc2ccc(C(C)(C)C)cc2[nH]1

- 1: C1-O2-C3-O4 0°; O2-C3-C5-N6 0°; C9-C10-C11-C12 -180° | 0.000
- 2: C1-O2-C3-O4 0°; O2-C3-C5-N6 180°; C9-C10-C11-C12 180° | 0.088
- 3: C1-O2-C3-O4 178°; O2-C3-C5-N6 -1°; C9-C10-C11-C12 60° | 0.223

COC(=O)c1nc2ccc(C(C)=O)cc2[nH]1

- 1: C1-O2-C3-O4 0°; O2-C3-C5-N6 0°; C9-C10-C11-C12 0° | 0.000
- 2: C1-O2-C3-O4 0°; O2-C3-C5-N6 0°; C9-C10-C11-C12 -180° | 0.020
- 3: C1-O2-C3-O4 0°; O2-C3-C5-N6 179°; C9-C10-C11-C12 0° | 0.083
- 4: C1-O2-C3-O4 0°; O2-C3-C5-N6 -180°; C9-C10-C11-C12 180° | 0.111